A molecule relaxed and distorted, computed positions (Å). Atoms in the order of the SMILES, hydrogens last

## CC(=O)C[C@H](Br)c1ccco1

614.8 kJ/mol higher:
{"atoms": ["C", "C", "O", "C", "C", "Br", "C", "C", "C", "C", "O", "H", "H", "H", "H", "H", "H", "H", "H", "H"],
 "positions": [[-2.405, 1.698, 0.049], [-1.772, 0.486, 0.427], [-2.053, -0.403, 0.082], [-0.585, 0.728, 1.415], [0.495, -0.631, 1.266], [1.648, -0.517, 2.621], [0.957, -0.827, -0.031], [1.203, -1.879, -0.703], [1.895, -1.484, -1.978], [2.208, -0.059, -1.755], [1.509, 0.311, -0.678], [-2.652, 2.3, 1.034], [-1.882, 2.291, -0.711], [-3.435, 1.504, -0.352], [0.02, 1.524, 1.117], [-0.935, 0.768, 2.264], [-0.199, -1.529, 1.505], [0.761, -2.772, -0.601], [2.321, -1.985, -2.836], [2.475, 0.764, -2.413]]}

Relaxed:
{"atoms": ["C", "C", "O", "C", "C", "Br", "C", "C", "C", "C", "O", "H", "H", "H", "H", "H", "H", "H", "H", "H"],
 "positions": [[-2.46, 1.739, 0.11], [-1.744, 0.465, 0.466], [-2.126, -0.622, 0.091], [-0.517, 0.616, 1.345], [0.379, -0.605, 1.28], [1.752, -0.434, 2.69], [1.028, -0.793, -0.029], [1.231, -1.886, -0.807], [1.933, -1.429, -1.966], [2.099, -0.094, -1.8], [1.551, 0.316, -0.625], [-2.626, 2.346, 1.0], [-1.831, 2.321, -0.564], [-3.405, 1.514, -0.375], [0.039, 1.511, 1.065], [-0.865, 0.769, 2.37], [-0.167, -1.506, 1.536], [0.91, -2.887, -0.582], [2.263, -2.012, -2.806], [2.559, 0.672, -2.395]]}